Computed geometry (gas phase, Å, at the energy minimum):

19
C9H7BrN2
C -1.3697 -0.6633 0.4418
H 1.0285 3.8263 1.4935
H -0.8456 2.0928 1.6253
H -1.7736 -3.7103 -0.9857
C 0.0493 1.9754 1.0432
C -0.0824 -2.4184 -1.2795
H 1.4666 -0.9254 -1.3780
H 0.4232 -3.0988 -1.9500
C -1.9580 -1.8795 0.1241
N 1.0238 2.9475 1.0098
C 0.5032 0.9681 0.2302
C -0.1301 -0.3110 -0.0980
C 0.5085 -1.2013 -0.9628
Br 3.5300 3.4908 -0.1340
C -1.3159 -2.7630 -0.7387
C 2.0002 2.4846 0.1928
H -1.8796 0.0140 1.1140
N 1.7388 1.3105 -0.2978
H -2.9173 -2.1389 0.5496
SMILES: Brc1nc(-c2ccccc2)c[nH]1

22
C10H9BrN2
C 2.4453 0.8597 1.3068
C 1.8242 1.8789 2.0209
H 0.1170 3.1767 2.1283
H -0.7622 -1.2750 1.0266
H -0.6467 1.0216 -2.0033
C -0.9144 -0.9030 -1.1702
N -1.6387 -1.5501 -2.1578
H 2.3337 -0.4451 -0.3945
C -2.2739 -2.4982 -1.5336
C 0.0109 1.8659 0.4345
H 3.3960 0.4673 1.6394
H 2.2898 2.2819 2.9091
H -2.4032 -3.1729 0.4562
C -0.0402 0.2630 -1.5061
C 1.8475 0.3474 0.1602
C 0.6257 0.8458 -0.2900
C 0.6043 2.3817 1.5816
H -0.9382 2.2593 0.0932
Br -3.4291 -3.7333 -2.3113
H 0.7108 -0.0598 -2.2294
C -1.1380 -1.4897 0.0434
N -2.0204 -2.5222 -0.2040
SMILES: Brc1nc(Cc2ccccc2)c[nH]1

9
C3H3BrN2
C 1.0561 0.4609 0.5963
N -0.1554 1.0289 0.9409
H -0.9654 -1.1453 -1.2218
C 0.8845 -0.5127 -0.3443
H 1.9723 0.7924 1.0502
Br -2.8653 0.6893 0.2039
C -1.0282 0.3969 0.2119
H 1.5724 -1.1642 -0.8495
N -0.4710 -0.5462 -0.5875
SMILES: Brc1ncc[nH]1

17
C7H8N2
C -0.3275 -1.3920 -3.9870
C -1.6960 -0.2284 -0.8454
H -1.9117 0.3534 1.1855
N -1.3150 0.0321 0.4461
H 0.1529 -0.1784 2.6667
C 0.7972 -0.0152 1.8008
C -0.4244 -1.0521 -2.8334
N 0.5094 -0.6519 -0.5921
C 1.4101 1.3837 1.8535
H -0.2334 -1.6914 -5.0008
H -2.7043 -0.1082 -1.1946
H 0.6382 2.1521 1.8189
C -0.5551 -0.6508 -1.4760
C 0.0186 -0.2384 0.5512
H 1.5840 -0.7661 1.8345
H 2.0727 1.5325 1.0035
H 1.9844 1.5188 2.7684
SMILES: C#Cc1c[nH]c(CC)n1